**Conformers, calculated (gas phase, atoms numbered as in the SMILES, hydrogens last, ±0.1 kcal/mol)**

CC(=O)N[C@H]1C[C@H]([P@](C)CS)CCO1

| conformer | shape | ΔE (kcal/mol) |
| --- | --- | --- |
| 1 | C1-C2-N4-C5 -6°; C2-N4-C5-C6 167°; C6-C7-P8-C9 167°; C7-P8-C10-S11 42°; P8-C10-S11-H28 64°; N4 on C5 axial; P8 on C7 equatorial | 0.00 |
| 2 | C1-C2-N4-C5 -12°; C2-N4-C5-C6 170°; C6-C7-P8-C9 -76°; C7-P8-C10-S11 -66°; P8-C10-S11-H28 -49°; N4 on C5 axial; P8 on C7 equatorial | 1.25 |
| 3 | C1-C2-N4-C5 167°; C2-N4-C5-C6 70°; C6-C7-P8-C9 172°; C7-P8-C10-S11 173°; P8-C10-S11-H28 52°; N4 on C5 axial; P8 on C7 equatorial | 1.30 |
| 4 | C1-C2-N4-C5 169°; C2-N4-C5-C6 71°; C6-C7-P8-C9 56°; C7-P8-C10-S11 177°; P8-C10-S11-H28 -67°; N4 on C5 axial; P8 on C7 equatorial | 2.97 |
| 5 | C1-C2-N4-C5 170°; C2-N4-C5-C6 76°; C6-C7-P8-C9 -70°; C7-P8-C10-S11 -64°; P8-C10-S11-H28 -176°; N4 on C5 axial; P8 on C7 equatorial | 3.14 |

CC(=O)N[C@H]1C[C@H]([P@@](C)CS)CCO1

| conformer | shape | ΔE (kcal/mol) |
| --- | --- | --- |
| 1 | C1-C2-N4-C5 176°; C2-N4-C5-C6 78°; C6-C7-P8-C9 55°; C7-P8-C10-S11 -56°; P8-C10-S11-H28 175°; N4 on C5 equatorial; P8 on C7 axial | 0.00 |
| 2 | C1-C2-N4-C5 -12°; C2-N4-C5-C6 169°; C6-C7-P8-C9 -47°; C7-P8-C10-S11 -180°; P8-C10-S11-H28 -50°; N4 on C5 axial; P8 on C7 equatorial | 0.80 |
| 3 | C1-C2-N4-C5 167°; C2-N4-C5-C6 72°; C6-C7-P8-C9 -48°; C7-P8-C10-S11 -179°; P8-C10-S11-H28 -50°; N4 on C5 axial; P8 on C7 equatorial | 0.85 |
| 4 | C1-C2-N4-C5 -11°; C2-N4-C5-C6 168°; C6-C7-P8-C9 165°; C7-P8-C10-S11 73°; P8-C10-S11-H28 48°; N4 on C5 axial; P8 on C7 equatorial | 0.99 |
| 5 | C1-C2-N4-C5 168°; C2-N4-C5-C6 75°; C6-C7-P8-C9 179°; C7-P8-C10-S11 -179°; P8-C10-S11-H28 -50°; N4 on C5 axial; P8 on C7 equatorial | 1.53 |

CC(=O)N[C@H]1C[C@@H]([P@](C)CS)CCO1

| conformer | shape | ΔE (kcal/mol) |
| --- | --- | --- |
| 1 | C1-C2-N4-C5 168°; C2-N4-C5-C6 148°; C6-C7-P8-C9 -70°; C7-P8-C10-S11 47°; P8-C10-S11-H28 66°; N4 on C5 equatorial; P8 on C7 equatorial | 0.00 |
| 2 | C1-C2-N4-C5 178°; C2-N4-C5-C6 80°; C6-C7-P8-C9 -73°; C7-P8-C10-S11 47°; P8-C10-S11-H28 178°; N4 on C5 equatorial; P8 on C7 equatorial | 0.38 |
| 3 | C1-C2-N4-C5 -17°; C2-N4-C5-C6 167°; C6-C7-P8-C9 -71°; C7-P8-C10-S11 49°; P8-C10-S11-H28 -74°; N4 on C5 equatorial; P8 on C7 equatorial | 0.98 |
| 4 | C1-C2-N4-C5 179°; C2-N4-C5-C6 78°; C6-C7-P8-C9 47°; C7-P8-C10-S11 177°; P8-C10-S11-H28 49°; N4 on C5 equatorial; P8 on C7 equatorial | 1.22 |
| 5 | C1-C2-N4-C5 167°; C2-N4-C5-C6 147°; C6-C7-P8-C9 -65°; C7-P8-C10-S11 -87°; P8-C10-S11-H28 -44°; N4 on C5 equatorial; P8 on C7 equatorial | 1.40 |

CC(=O)N[C@H]1C[C@@H]([P@@](C)CS)CCO1

| conformer | shape | ΔE (kcal/mol) |
| --- | --- | --- |
| 1 | C1-C2-N4-C5 174°; C2-N4-C5-C6 82°; C6-C7-P8-C9 -169°; C7-P8-C10-S11 -52°; P8-C10-S11-H28 173°; N4 on C5 equatorial; P8 on C7 equatorial | 0.00 |
| 2 | C1-C2-N4-C5 173°; C2-N4-C5-C6 146°; C6-C7-P8-C9 71°; C7-P8-C10-S11 64°; P8-C10-S11-H28 47°; N4 on C5 equatorial; P8 on C7 equatorial | 0.03 |
| 3 | C1-C2-N4-C5 175°; C2-N4-C5-C6 80°; C6-C7-P8-C9 -70°; C7-P8-C10-S11 72°; P8-C10-S11-H28 47°; N4 on C5 equatorial; P8 on C7 equatorial | 0.42 |
| 4 | C1-C2-N4-C5 175°; C2-N4-C5-C6 83°; C6-C7-P8-C9 -171°; C7-P8-C10-S11 -177°; P8-C10-S11-H28 172°; N4 on C5 equatorial; P8 on C7 equatorial | 0.98 |
| 5 | C1-C2-N4-C5 178°; C2-N4-C5-C6 84°; C6-C7-P8-C9 -163°; C7-P8-C10-S11 94°; P8-C10-S11-H28 45°; N4 on C5 equatorial; P8 on C7 equatorial | 1.03 |